Calculated conformers (gas phase, atoms numbered as in the SMILES, hydrogens last, machine-learned potential, ±0.1 kcal/mol)

CC#Cn1nnc([P@@](C)[C@@H](/C=N\c2nc[nH]n2)C(=O)O)n1

conformer,shape,energy above the lowest (kcal/mol)
1,N6-C7-P8-C9 -30°; C7-P8-C10-C11 71°; P8-C10-C11-N12 -99°; C11-N12-C13-N14 -47°; P8-C10-C18-O19 -80°,0.00
2,N6-C7-P8-C9 -25°; C7-P8-C10-C11 67°; P8-C10-C11-N12 -99°; C11-N12-C13-N14 -45°; P8-C10-C18-O19 89°,0.20
3,N6-C7-P8-C9 79°; C7-P8-C10-C11 78°; P8-C10-C11-N12 -135°; C11-N12-C13-N14 138°; P8-C10-C18-O19 -14°; hydrogen bond O20-H···N17 1.83 Å,0.49
4,N6-C7-P8-C9 -149°; C7-P8-C10-C11 -170°; P8-C10-C11-N12 -126°; C11-N12-C13-N14 -43°; P8-C10-C18-O19 -21°; hydrogen bond O20-H···N14 1.80 Å,0.95
5,N6-C7-P8-C9 76°; C7-P8-C10-C11 69°; P8-C10-C11-N12 34°; C11-N12-C13-N14 59°; P8-C10-C18-O19 106°; hydrogen bond O20-H···N14 1.73 Å,2.07

CO[C@@](O)(CCN)B(O)O

conformer,shape,energy above the lowest (kcal/mol)
1,C1-O2-C3-O4 65°; O2-C3-O4-H14 79°; O2-C3-C5-C6 -57°; C3-C5-C6-N7 -65°; C5-C6-N7-H19 -73°; hydrogen bond O4-H···N7 1.89 Å; hydrogen bond O10-H···O4 2.07 Å,0.00
2,C1-O2-C3-O4 57°; O2-C3-O4-H14 80°; O2-C3-C5-C6 -59°; C3-C5-C6-N7 -65°; C5-C6-N7-H19 -74°; hydrogen bond O4-H···N7 1.88 Å; hydrogen bond O10-H···O4 2.17 Å,0.75
3,C1-O2-C3-O4 -57°; O2-C3-O4-H14 131°; O2-C3-C5-C6 -175°; C3-C5-C6-N7 73°; C5-C6-N7-H19 -166°; hydrogen bond O4-H···N7 1.88 Å; hydrogen bond O9-H···O4 2.18 Å,4.85

CS(=O)(=O)[C@@H]1CCCNC1

conformer,shape,energy above the lowest (kcal/mol)
1,C1-S2-C5-C6 -66°; S2 on C5 equatorial,0.00
2,C1-S2-C5-C6 -162°; S2 on C5 axial; hydrogen bond N9-H···O4 2.27 Å,0.22
3,C1-S2-C5-C6 -176°; S2 on C5 equatorial,0.68
4,C1-S2-C5-C6 -62°; S2 on C5 equatorial,0.76
5,C1-S2-C5-C6 -56°; S2 on C5 axial,0.90